Enthalpies of isomers (computed, isolated molecules, 298.15 K)

C7H10BrNO2 (±0.9 kJ/mol):

isomer	ΔH relative to the lowest isomer listed (kJ/mol)
C=C[C@@H](Br)N/C=C\OC(C)=O	0.0
C=C[C@@H](Br)N/C=C/OC(C)=O	11.7

C8H14ClNS (±2 kJ/mol):

isomer	ΔH relative to the lowest isomer listed (kJ/mol)
C[C@@H]1CN[C@@H]2[C@H](CS[C@H]2Cl)C1	8.9
Cl[C@@H]1CS[C@H]2CNCC[C@@H]2C1	0.0
C=C[C@@H](S/C=C\CCl)N(C)C	197.9

C7H14N2O2 (±0.9 kJ/mol):

isomer	ΔH relative to the lowest isomer listed (kJ/mol)
CC(=O)OC/N=C\CN(C)C	14.5
CC(=O)OC/N=C/CN(C)C	0.0

C14H23NO2Si (±3 kJ/mol):

isomer	ΔH relative to the lowest isomer listed (kJ/mol)
COc1ccc(CC(=O)N(C)C[Si](C)(C)C)cc1	17.3
COc1ccc(CN(C)C(=O)C[Si](C)(C)C)cc1	0.0
CO/C(C[Si](C)(C)C)=N/Cc1ccc(OC)cc1	66.8
CO/C(Cc1ccc(OC)cc1)=N/C[Si](C)(C)C	83.1